## Deprotonation enthalpies, computed (gas phase, 298.15 K, machine-learned potential, ±0.5 kcal/mol)

### C1CNCCSC1

ion formed	atom	deprotonation enthalpy (kcal/mol)
C1C[N-]CCSC1	N	382.7

### Cc1c[nH]c(=O)nc1N

ion formed	atom	deprotonation enthalpy (kcal/mol)
Cc1c[n-]c(=O)nc1N	N	346.8
Cc1c[nH]c(=O)nc1[NH-]	N	353.0

### CC(C)(C)CC=Cc1cccc(CN)c1

ion formed	atom	deprotonation enthalpy (kcal/mol)
CC(C)(C)CC=Cc1cccc(C[NH-])c1	N	389.0